Bond lengths and angles, computed (gas phase, atoms numbered as in the SMILES, hydrogens last)

CO/C=C(\OC(F)(F)F)C1CC1

bond,length (Å)
C1-O2,1.419
O2-C3,1.348
C3=C4,1.334
C4-O5,1.406
O5-C6,1.342
C6-F7,1.321
C6-F8,1.332
C6-F9,1.340
C4-C10,1.473
C10-C11,1.504
C11-C12,1.501
C12-C10,1.507

angle,value (degrees)
C1-O2-C3,113.8
O2-C3-C4,122.9
C3-C4-O5,118.2
C3-C4-C10,125.3
O5-C4-C10,116.3
C4-O5-C6,116.1
O5-C6-F7,108.0
O5-C6-F8,113.1
O5-C6-F9,112.5
F7-C6-F8,108.5
F7-C6-F9,108.1
F8-C6-F9,106.6
C4-C10-C11,120.0
C4-C10-C12,118.4

CO/C=C(/SC)C1CC1

bond,length (Å)
C1-O2,1.419
O2-C3,1.356
C3=C4,1.341
C4-S5,1.762
S5-C6,1.804
C4-C7,1.487
C7-C8,1.505
C8-C9,1.501
C9-C7,1.503

angle,value (degrees)
C1-O2-C3,113.7
O2-C3-C4,121.9
C3-C4-S5,116.9
C3-C4-C7,122.7
S5-C4-C7,120.4
C4-S5-C6,99.9
C4-C7-C8,119.5
C4-C7-C9,119.7
C8-C7-C9,59.9
C7-C8-C9,60.0
C8-C9-C7,60.1

CO/C=C(\SC)C1CC1

bond,length (Å)
C1-O2,1.418
O2-C3,1.358
C3=C4,1.339
C4-S5,1.763
S5-C6,1.805
C4-C7,1.484
C7-C8,1.502
C8-C9,1.504
C9-C7,1.507

angle,value (degrees)
C1-O2-C3,113.4
O2-C3-C4,123.2
C3-C4-S5,123.9
C3-C4-C7,121.6
S5-C4-C7,114.6
C4-S5-C6,102.9
C4-C7-C8,121.5
C4-C7-C9,118.9
C8-C7-C9,59.9
C7-C8-C9,60.2
C8-C9-C7,59.9

CO/C=C(/c1ccc(N)cc1)C1CC1

bond,length (Å)
C1-O2,1.416
O2-C3,1.359
C3=C4,1.342
C4-C5,1.476
C5:C6,1.398
C6:C7,1.388
C7:C8,1.395
C8-N9,1.400
C8:C10,1.395
C10:C11,1.387
C4-C12,1.491
C12-C13,1.503
C13-C14,1.502
C11:C5,1.399
C14-C12,1.504

angle,value (degrees)
C1-O2-C3,113.5
O2-C3-C4,122.2
C3-C4-C5,119.9
C3-C4-C12,120.5
C5-C4-C12,119.5
C4-C5-C6,122.4
C4-C5-C11,120.4
C6-C5-C11,117.2
C5-C6-C7,121.6
C6-C7-C8,120.6
C7-C8-N9,120.8
C7-C8-C10,118.4
N9-C8-C10,120.8
C8-C10-C11,120.6

CO/C=C(\c1ccc(N)cc1)C1CC1

bond,length (Å)
C1-O2,1.417
O2-C3,1.360
C3=C4,1.345
C4-C5,1.475
C5:C6,1.402
C6:C7,1.387
C7:C8,1.394
C8-N9,1.398
C8:C10,1.395
C10:C11,1.386
C4-C12,1.494
C12-C13,1.502
C13-C14,1.503
C11:C5,1.404
C14-C12,1.506

angle,value (degrees)
C1-O2-C3,113.4
O2-C3-C4,125.0
C3-C4-C5,126.2
C3-C4-C12,116.6
C5-C4-C12,117.2
C4-C5-C6,119.7
C4-C5-C11,123.7
C6-C5-C11,116.7
C5-C6-C7,122.0
C6-C7-C8,120.6
C7-C8-N9,120.9
C7-C8-C10,118.1
N9-C8-C10,120.9
C8-C10-C11,121.1

COC/C(=C\C(=O)OC)C1CC1

bond,length (Å)
C1-O2,1.408
O2-C3,1.411
C3-C4,1.509
C4=C5,1.344
C5-C6,1.467
C6=O7,1.211
C6-O8,1.348
O8-C9,1.429
C4-C10,1.481
C10-C11,1.514
C11-C12,1.502
C12-C10,1.498

angle,value (degrees)
C1-O2-C3,110.6
O2-C3-C4,109.8
C3-C4-C5,122.2
C3-C4-C10,116.0
C5-C4-C10,121.7
C4-C5-C6,123.9
C5-C6-O7,126.8
C5-C6-O8,110.6
O7-C6-O8,122.7
C6-O8-C9,114.3
C4-C10-C11,118.3
C4-C10-C12,122.8
C11-C10-C12,59.8
C10-C11-C12,59.6